## Bond dissociation enthalpies, computed (gas phase, 298.15 K, from a machine-learned potential, ±0.03 eV)

### O=C(O)C[N+](=O)[O-]

{"bond": "O-H", "radicals_formed": "[O]C(=O)C[N+](=O)[O-] + [H]", "bond_dissociation_enthalpy_ev": 4.879}
{"bond": "C-O", "radicals_formed": "O=[C]C[N+](=O)[O-] + [OH]", "bond_dissociation_enthalpy_ev": 4.722}
{"bond": "C-H", "radicals_formed": "O=C(O)[CH][N+](=O)[O-] + [H]", "bond_dissociation_enthalpy_ev": 4.197}
{"bond": "C-C", "radicals_formed": "O=[C]O + [CH2][N+](=O)[O-]", "bond_dissociation_enthalpy_ev": 3.760}
{"bond": "C-N", "radicals_formed": "[CH2]C(=O)O + O=[N+][O-]", "bond_dissociation_enthalpy_ev": 2.214}

### CC(=O)c1ccc2nc(C#N)[nH]c2c1

{"bond": "C-C", "radicals_formed": "CC(=O)c1ccc2n[c][nH]c2c1 + [C]#N", "bond_dissociation_enthalpy_ev": 5.727}
{"bond": "C-H", "radicals_formed": "CC(=O)c1c[c]c2nc(C#N)[nH]c2c1 + [H]", "bond_dissociation_enthalpy_ev": 4.999}
{"bond": "C-H", "radicals_formed": "CC(=O)c1[c]c2[nH]c(C#N)nc2cc1 + [H]", "bond_dissociation_enthalpy_ev": 4.928}
{"bond": "C-H", "radicals_formed": "CC(=O)c1[c]cc2nc(C#N)[nH]c2c1 + [H]", "bond_dissociation_enthalpy_ev": 4.878}
{"bond": "N-H", "radicals_formed": "CC(=O)c1ccc2c(c1)[N]C(C#N)=N2 + [H]", "bond_dissociation_enthalpy_ev": 4.376}
{"bond": "C-C", "radicals_formed": "C[C]=O + N#Cc1nc2cc[c]cc2[nH]1", "bond_dissociation_enthalpy_ev": 4.273}
{"bond": "C-H", "radicals_formed": "[CH2]C(=O)c1ccc2nc(C#N)[nH]c2c1 + [H]", "bond_dissociation_enthalpy_ev": 4.192}
{"bond": "C-C", "radicals_formed": "[CH3] + N#Cc1nc2ccc([C]=O)cc2[nH]1", "bond_dissociation_enthalpy_ev": 3.706}

### CC(C)(C)c1cc2ccc(C(N)=O)cc2o1

{"bond": "C-H", "radicals_formed": "CC(C)(C)c1[c]c2ccc(C(N)=O)cc2o1 + [H]", "bond_dissociation_enthalpy_ev": 5.202}
{"bond": "C-H", "radicals_formed": "CC(C)(C)c1cc2[c]cc(C(N)=O)cc2o1 + [H]", "bond_dissociation_enthalpy_ev": 4.922}
{"bond": "C-H", "radicals_formed": "CC(C)(C)c1cc2ccc(C(N)=O)[c]c2o1 + [H]", "bond_dissociation_enthalpy_ev": 4.910}
{"bond": "C-H", "radicals_formed": "CC(C)(C)c1cc2c[c]c(C(N)=O)cc2o1 + [H]", "bond_dissociation_enthalpy_ev": 4.822}
{"bond": "C-C", "radicals_formed": "C[C](C)C + NC(=O)c1ccc2c[c]oc2c1", "bond_dissociation_enthalpy_ev": 4.796}
{"bond": "N-H", "radicals_formed": "CC(C)(C)c1cc2ccc(C([NH])=O)cc2o1 + [H]", "bond_dissociation_enthalpy_ev": 4.766}
{"bond": "C-H", "radicals_formed": "[CH2]C(C)(C)c1cc2ccc(C(N)=O)cc2o1 + [H]", "bond_dissociation_enthalpy_ev": 4.462}
{"bond": "C-C", "radicals_formed": "CC(C)(C)c1cc2cc[c]cc2o1 + N[C]=O", "bond_dissociation_enthalpy_ev": 4.397}
{"bond": "C-N", "radicals_formed": "CC(C)(C)c1cc2ccc([C]=O)cc2o1 + [NH2]", "bond_dissociation_enthalpy_ev": 4.226}
{"bond": "C-C", "radicals_formed": "[CH3] + C[C](C)c1cc2ccc(C(N)=O)cc2o1", "bond_dissociation_enthalpy_ev": 3.153}